Calculated tautomers (gas phase, 298.15 K, ±0.013 to 0.03 eV)

{"tautomer_a": "C=Cc1cccc(OC(C)=O)c1CO", "tautomer_b": "C=Cc1cccc(OC(=C)O)c1CO", "delta_h_a_to_b_ev": 1.124, "delta_g_a_to_b_ev": 1.149}
{"tautomer_a": "COC(=S)CN", "tautomer_b": "COC(S)C=N", "delta_h_a_to_b_ev": 0.411, "delta_g_a_to_b_ev": 0.410}
{"tautomer_a": "COC(=S)CN", "tautomer_b": "COC(S)=CN", "delta_h_a_to_b_ev": 0.459, "delta_g_a_to_b_ev": 0.444}
{"tautomer_a": "CN(CC(F)(F)F)C(=O)CCc1ccccc1", "tautomer_b": "CN(CC(F)(F)F)C(O)=CCc1ccccc1", "delta_h_a_to_b_ev": 0.990, "delta_g_a_to_b_ev": 1.012}
{"tautomer_a": "NC(=O)COC(=S)Cc1ccncc1", "tautomer_b": "N=C(O)COC(=S)Cc1ccncc1", "delta_h_a_to_b_ev": 0.555, "delta_g_a_to_b_ev": 0.557}
{"tautomer_a": "NC(=O)COC(=S)Cc1ccncc1", "tautomer_b": "NC(O)=COC(=S)C=C1C=CNC=C1", "delta_h_a_to_b_ev": 1.589, "delta_g_a_to_b_ev": 1.578}
{"tautomer_a": "NC(=O)COC(=S)Cc1ccncc1", "tautomer_b": "NC(=O)COC(S)=Cc1ccncc1", "delta_h_a_to_b_ev": 0.530, "delta_g_a_to_b_ev": 0.503}
{"tautomer_a": "NC(=O)COC(=S)Cc1ccncc1", "tautomer_b": "NC(=O)COC(=S)C=C1C=CNC=C1", "delta_h_a_to_b_ev": 0.521, "delta_g_a_to_b_ev": 0.522}
{"tautomer_a": "CCN(C)C(=O)CC(C)=O", "tautomer_b": "C=C(O)CC(=O)N(C)CC", "delta_h_a_to_b_ev": 0.410, "delta_g_a_to_b_ev": 0.461}
{"tautomer_a": "CCN(C)C(=O)CC(C)=O", "tautomer_b": "CCN(C)C(=O)C=C(C)O", "delta_h_a_to_b_ev": -0.094, "delta_g_a_to_b_ev": -0.059}
{"tautomer_a": "CCN(C)C(=O)CC(C)=O", "tautomer_b": "CCN(C)C(O)=CC(C)=O", "delta_h_a_to_b_ev": 0.067, "delta_g_a_to_b_ev": 0.097}
{"tautomer_a": "CCN(C)C(=O)CC(C)=O", "tautomer_b": "C=C(O)C=C(O)N(C)CC", "delta_h_a_to_b_ev": 1.195, "delta_g_a_to_b_ev": 1.245}
{"tautomer_a": "NCC1CCC(=O)O1", "tautomer_b": "NCC1CC=C(O)O1", "delta_h_a_to_b_ev": 1.080, "delta_g_a_to_b_ev": 1.056}
{"tautomer_a": "O=C1CCC([N+](=O)[O-])CC1[N+](=O)[O-]", "tautomer_b": "O=C1CCC([N+](=O)[O-])CC1=[N+]([O-])O", "delta_h_a_to_b_ev": 0.076, "delta_g_a_to_b_ev": 0.096}
{"tautomer_a": "O=C1CCC([N+](=O)[O-])CC1[N+](=O)[O-]", "tautomer_b": "[O-][N+](O)=C1CC=C(O)C(=[N+]([O-])O)C1", "delta_h_a_to_b_ev": 0.949, "delta_g_a_to_b_ev": 0.938}
{"tautomer_a": "O=C1CCC([N+](=O)[O-])CC1[N+](=O)[O-]", "tautomer_b": "O=[N+]([O-])C1=C(O)CCC(=[N+]([O-])O)C1", "delta_h_a_to_b_ev": 0.386, "delta_g_a_to_b_ev": 0.401}
{"tautomer_a": "O=C1CCC([N+](=O)[O-])CC1[N+](=O)[O-]", "tautomer_b": "O=[N+]([O-])C1CC=C(O)C([N+](=O)[O-])C1", "delta_h_a_to_b_ev": 0.240, "delta_g_a_to_b_ev": 0.246}
{"tautomer_a": "CC(=O)OC1COC(S)C1", "tautomer_b": "C=C(O)OC1COC(S)C1", "delta_h_a_to_b_ev": 1.125, "delta_g_a_to_b_ev": 1.157}
{"tautomer_a": "CCCOC(=O)CC(C)(C)C", "tautomer_b": "CCCOC(O)=CC(C)(C)C", "delta_h_a_to_b_ev": 1.216, "delta_g_a_to_b_ev": 1.211}
{"tautomer_a": "COC(=O)c1ccc(C#N)[nH]1", "tautomer_b": "COC(=O)C1C=CC(C#N)=N1", "delta_h_a_to_b_ev": 1.122, "delta_g_a_to_b_ev": 1.110}
{"tautomer_a": "COC(=O)c1ccc(C#N)[nH]1", "tautomer_b": "COC(O)=C1C=CC(C#N)=N1", "delta_h_a_to_b_ev": 1.056, "delta_g_a_to_b_ev": 1.069}
{"tautomer_a": "O=C(CBr)c1cccc(F)c1", "tautomer_b": "OC(=CBr)c1cccc(F)c1", "delta_h_a_to_b_ev": 0.315, "delta_g_a_to_b_ev": 0.316}
{"tautomer_a": "CC(=O)OCNC(=O)C(C[N+](=O)[O-])C(C)=O", "tautomer_b": "CC(=O)OCNC(=O)C(C=[N+]([O-])O)C(C)=O", "delta_h_a_to_b_ev": 0.521, "delta_g_a_to_b_ev": 0.521}
{"tautomer_a": "CC(=O)OCNC(=O)C(C[N+](=O)[O-])C(C)=O", "tautomer_b": "C=C(O)OCN=C(O)C(C[N+](=O)[O-])C(C)=O", "delta_h_a_to_b_ev": 1.838, "delta_g_a_to_b_ev": 1.919}
{"tautomer_a": "CC(=O)OCNC(=O)C(C[N+](=O)[O-])C(C)=O", "tautomer_b": "CC(=O)OCNC(O)=C(C[N+](=O)[O-])C(C)=O", "delta_h_a_to_b_ev": 0.096, "delta_g_a_to_b_ev": 0.162}
{"tautomer_a": "CC(=O)OCNC(=O)C(C[N+](=O)[O-])C(C)=O", "tautomer_b": "C=C(O)OCNC(O)=C(C[N+](=O)[O-])C(=C)O", "delta_h_a_to_b_ev": 2.252, "delta_g_a_to_b_ev": 2.336}